## Conformers (calculated, isolated molecules, atoms numbered as in the SMILES, hydrogens last, from a machine-learned potential, ±0.4 kJ/mol)

### NC(=O)[C@@H]1COC[C@H]1/N=C\c1cc([N+](=O)[O-])nnn1

conformer,shape,energy above the lowest (kJ/mol)
1,H20-N1-C2-O3 -174°; N1-C2-C4-C5 38°; C7-C8-N9-C10 -168°; N9-C10-C11-C12 -124°; C12-C13-N14-O15 -7°; hydrogen bond N1-H···O6 2.28 Å,0.0
2,H20-N1-C2-O3 2°; N1-C2-C4-C5 -90°; C7-C8-N9-C10 -118°; N9-C10-C11-C12 -48°; C12-C13-N14-O15 155°,2.5
3,H20-N1-C2-O3 179°; N1-C2-C4-C5 39°; C7-C8-N9-C10 176°; N9-C10-C11-C12 39°; C12-C13-N14-O15 21°; hydrogen bond N1-H···O6 2.09 Å,3.9
4,H20-N1-C2-O3 -1°; N1-C2-C4-C5 34°; C7-C8-N9-C10 -97°; N9-C10-C11-C12 -148°; C12-C13-N14-O15 -4°; hydrogen bond N1-H···O6 2.10 Å,4.1

### NC(=O)[C@@H]1COC[C@@H]2CSC[C@H]21

conformer,shape,energy above the lowest (kJ/mol)
1,H13-N1-C2-O3 -180°; N1-C2-C4-C5 -115°; C2 on C4 equatorial; C9 on C8 equatorial; C11 on C12 equatorial,0.0
2,H13-N1-C2-O3 -172°; N1-C2-C4-C5 59°; C2 on C4 equatorial; C9 on C8 equatorial; C11 on C12 equatorial,8.6
3,H13-N1-C2-O3 -5°; N1-C2-C4-C5 37°; hydrogen bond N1-H···O6 2.21 Å,18.5
4,H13-N1-C2-O3 0°; N1-C2-C4-C5 -71°,29.2

### NC(=O)[C@@H]1CS[C@@H](C(=O)N[C@H]2CCC[C@H]2OC(F)(F)F)C1

conformer,shape,energy above the lowest (kJ/mol)
1,H22-N1-C2-O3 3°; N1-C2-C4-C5 -138°; S6-C7-C8-O9 -179°; C7-C8-N10-C11 177°; C8-N10-C11-C12 170°,0.0
2,H22-N1-C2-O3 6°; N1-C2-C4-C5 -140°; S6-C7-C8-O9 175°; C7-C8-N10-C11 171°; C8-N10-C11-C12 153°,8.8
3,H22-N1-C2-O3 -179°; N1-C2-C4-C5 -125°; S6-C7-C8-O9 -173°; C7-C8-N10-C11 173°; C8-N10-C11-C12 110°,11.2
4,H22-N1-C2-O3 171°; N1-C2-C4-C5 -62°; S6-C7-C8-O9 -178°; C7-C8-N10-C11 173°; C8-N10-C11-C12 160°,16.1